**Conformers (calculated, gas phase, atoms numbered as in the SMILES, hydrogens last, from a machine-learned potential, ±0.004 eV)**

CN[C@@H]1CN[C@H](C(N)=O)C1:

conformer	shape	energy above the lowest (eV)
1	C1-N2-C3-C4 -73°; N5-C6-C7-N8 -3°; C6-C7-N8-H20 5°	0.000
2	C1-N2-C3-C4 -74°; N5-C6-C7-N8 9°; C6-C7-N8-H20 0°	0.002
3	C1-N2-C3-C4 -178°; N5-C6-C7-N8 14°; C6-C7-N8-H20 177°	0.012
4	C1-N2-C3-C4 -179°; N5-C6-C7-N8 1°; C6-C7-N8-H20 177°	0.015

CN[C@@H]1CN[C@@H](Cl)[C@@H](N(C)c2cc(O)ccc2OC)C[C@@H]1Cl:

conformer	shape	energy above the lowest (eV)
1	C1-N2-C3-C4 -71°; C6-C8-N9-C10 109°; C8-N9-C11-C12 119°; C12-C13-O14-H37 -1°; C16-C17-O18-C19 -6°	0.000
2	C1-N2-C3-C4 -70°; C6-C8-N9-C10 94°; C8-N9-C11-C12 -125°; C12-C13-O14-H37 178°; C16-C17-O18-C19 -92°	0.046
3	C1-N2-C3-C4 -71°; C6-C8-N9-C10 -173°; C8-N9-C11-C12 122°; C12-C13-O14-H37 -179°; C16-C17-O18-C19 2°	0.113
4	C1-N2-C3-C4 -69°; C6-C8-N9-C10 -144°; C8-N9-C11-C12 -92°; C12-C13-O14-H37 -180°; C16-C17-O18-C19 5°	0.165

CN[C@@H]1CN[C@@H](Cl)[C@@H](N(C)c2cc(O)ccc2OC)C[C@H]1Cl:

conformer	shape	energy above the lowest (eV)
1	C1-N2-C3-C4 -83°; C6-C8-N9-C10 70°; C8-N9-C11-C12 120°; C12-C13-O14-H37 1°; C16-C17-O18-C19 104°	0.000
2	C1-N2-C3-C4 67°; C6-C8-N9-C10 71°; C8-N9-C11-C12 122°; C12-C13-O14-H37 1°; C16-C17-O18-C19 104°	0.056
3	C1-N2-C3-C4 -83°; C6-C8-N9-C10 -176°; C8-N9-C11-C12 116°; C12-C13-O14-H37 -2°; C16-C17-O18-C19 -2°	0.104
4	C1-N2-C3-C4 -82°; C6-C8-N9-C10 -80°; C8-N9-C11-C12 103°; C12-C13-O14-H37 -179°; C16-C17-O18-C19 -4°	0.179

CN[C@@H]1CN[C@H](Cl)[C@@H](N(C)c2cc(O)ccc2OC)C[C@H]1Cl:

conformer	shape	energy above the lowest (eV)
1	C1-N2-C3-C4 72°; C6-C8-N9-C10 44°; C8-N9-C11-C12 130°; C12-C13-O14-H37 -178°; C16-C17-O18-C19 91°	0.000
2	C1-N2-C3-C4 -125°; C6-C8-N9-C10 43°; C8-N9-C11-C12 129°; C12-C13-O14-H37 -2°; C16-C17-O18-C19 4°	0.095
3	C1-N2-C3-C4 70°; C6-C8-N9-C10 64°; C8-N9-C11-C12 -18°; C12-C13-O14-H37 -178°; C16-C17-O18-C19 4°	0.111
4	C1-N2-C3-C4 -81°; C6-C8-N9-C10 93°; C8-N9-C11-C12 128°; C12-C13-O14-H37 -2°; C16-C17-O18-C19 0°	0.143
5	C1-N2-C3-C4 -126°; C6-C8-N9-C10 -110°; C8-N9-C11-C12 120°; C12-C13-O14-H37 -177°; C16-C17-O18-C19 90°	0.209

CN[C@@H]1CN[C@@H](Cl)[C@@H]1O:

conformer	shape	energy above the lowest (eV)
1	C1-N2-C3-C4 -165°; C6-C8-O9-H20 -109°; hydrogen bond O9-H···N2 1.98 Å	0.000
2	C1-N2-C3-C4 -87°; C6-C8-O9-H20 -110°; hydrogen bond O9-H···N2 1.91 Å	0.017
3	C1-N2-C3-C4 -77°; C6-C8-O9-H20 -77°	0.055
4	C1-N2-C3-C4 -164°; C6-C8-O9-H20 -137°; hydrogen bond O9-H···N2 2.06 Å	0.087
5	C1-N2-C3-C4 -59°; C6-C8-O9-H20 -39°	0.104

CN[C@@H]1CN[C@H](Cl)[C@@H]1O:

conformer	shape	energy above the lowest (eV)
1	C1-N2-C3-C4 -79°; C6-C8-O9-H20 -103°; hydrogen bond O9-H···N2 2.01 Å	0.000
2	C1-N2-C3-C4 -58°; C6-C8-O9-H20 31°	0.214
3	C1-N2-C3-C4 -174°; C6-C8-O9-H20 -23°	0.277
4	C1-N2-C3-C4 -165°; C6-C8-O9-H20 -137°; hydrogen bond O9-H···N2 2.06 Å	0.316